Conformers, computed (gas phase, atoms numbered as in the SMILES, hydrogens last, ±0.4 kJ/mol)

CNc1cncc(C)c1

conformer: shape, relative energy (kJ/mol)
1: C1-N2-C3-C4 -164°, 0.0
2: C1-N2-C3-C4 -17°, 1.9

CCCC(C)(C)C=O

1: C1-C2-C3-C4 -176°; C2-C3-C4-C5 -179°; C3-C4-C7-O8 -124°, 0.0
2: C1-C2-C3-C4 -180°; C2-C3-C4-C5 -62°; C3-C4-C7-O8 0°, 3.4
3: C1-C2-C3-C4 -63°; C2-C3-C4-C5 -170°; C3-C4-C7-O8 -134°, 4.1
4: C1-C2-C3-C4 93°; C2-C3-C4-C5 -178°; C3-C4-C7-O8 -124°, 8.4
5: C1-C2-C3-C4 94°; C2-C3-C4-C5 -56°; C3-C4-C7-O8 122°, 12.2

C=CC/C(C)=C/c1ccc(C#N)cc1

1: C1-C2-C3-C4 117°; C2-C3-C4-C5 -63°; C4-C6-C7-C8 -141°, 0.0
2: C1-C2-C3-C4 -116°; C2-C3-C4-C5 -168°; C4-C6-C7-C8 -141°, 0.8
3: C1-C2-C3-C4 -13°; C2-C3-C4-C5 -75°; C4-C6-C7-C8 -40°, 1.7
4: C1-C2-C3-C4 -116°; C2-C3-C4-C5 -61°; C4-C6-C7-C8 -141°, 2.8
5: C1-C2-C3-C4 -120°; C2-C3-C4-C5 -73°; C4-C6-C7-C8 141°, 3.9

C=CC/C(C)=C\c1ccc(C#N)cc1

1: C1-C2-C3-C4 -13°; C2-C3-C4-C5 -79°; C4-C6-C7-C8 -38°, 0.0
2: C1-C2-C3-C4 118°; C2-C3-C4-C5 -73°; C4-C6-C7-C8 -42°, 3.6
3: C1-C2-C3-C4 -131°; C2-C3-C4-C5 -75°; C4-C6-C7-C8 138°, 3.8
4: C1-C2-C3-C4 -121°; C2-C3-C4-C5 56°; C4-C6-C7-C8 -48°, 6.5

CON1CCC(SC)CC1

1: C1-O2-N3-C4 121°; C5-C6-S7-C8 169°; O2 on N3 equatorial; S7 on C6 equatorial, 0.0
2: C1-O2-N3-C4 122°; C5-C6-S7-C8 -64°; O2 on N3 equatorial; S7 on C6 equatorial, 1.9
3: C1-O2-N3-C4 -62°; C5-C6-S7-C8 -63°; O2 on N3 equatorial; S7 on C6 equatorial, 24.3
4: C1-O2-N3-C4 -123°; C5-C6-S7-C8 93°; O2 on N3 axial; S7 on C6 axial, 25.2
5: C1-O2-N3-C4 138°; C5-C6-S7-C8 -74°, 26.3

CN(C)COCOc1ccccc1

1: C1-N2-C4-O5 63°; N2-C4-O5-C6 -179°; C4-O5-C6-O7 -65°; O5-C6-O7-C8 -71°; C6-O7-C8-C9 -171°, 0.0
2: C1-N2-C4-O5 -65°; N2-C4-O5-C6 149°; C4-O5-C6-O7 -70°; O5-C6-O7-C8 -71°; C6-O7-C8-C9 5°, 0.1
3: C1-N2-C4-O5 166°; N2-C4-O5-C6 -72°; C4-O5-C6-O7 -70°; O5-C6-O7-C8 -73°; C6-O7-C8-C9 11°, 1.8
4: C1-N2-C4-O5 66°; N2-C4-O5-C6 68°; C4-O5-C6-O7 70°; O5-C6-O7-C8 -112°; C6-O7-C8-C9 20°, 8.4
5: C1-N2-C4-O5 -65°; N2-C4-O5-C6 -172°; C4-O5-C6-O7 -69°; O5-C6-O7-C8 180°; C6-O7-C8-C9 5°, 10.1